Conformers (computed, gas phase, atoms numbered as in the SMILES, hydrogens last, ±0.4 kJ/mol)

CC#CCCc1ccc(F)cc1

conformer: shape | ΔE (kJ/mol)
1: C3-C4-C5-C6 64°; C4-C5-C6-C7 -92° | 0.0
2: C3-C4-C5-C6 -180°; C4-C5-C6-C7 -89° | 0.2

CC(=O)CCBr

1: C1-C2-C4-C5 -180°; C2-C4-C5-Br6 -180° | 0.0
2: C1-C2-C4-C5 -135°; C2-C4-C5-Br6 69° | 1.7
3: C1-C2-C4-C5 -42°; C2-C4-C5-Br6 -61° | 6.0

CC(=O)CCC(C)(C)C

1: C1-C2-C4-C5 180°; C2-C4-C5-C6 -180°; C4-C5-C6-C7 -61° | 0.0
2: C1-C2-C4-C5 162°; C2-C4-C5-C6 -87°; C4-C5-C6-C7 172° | 1.3
3: C1-C2-C4-C5 85°; C2-C4-C5-C6 179°; C4-C5-C6-C7 -63° | 2.8
4: C1-C2-C4-C5 -54°; C2-C4-C5-C6 -74°; C4-C5-C6-C7 66° | 5.8

CC(=O)CCC(F)F

1: C1-C2-C4-C5 180°; C2-C4-C5-C6 -69°; C4-C5-C6-F7 -175° | 0.0
2: C1-C2-C4-C5 -180°; C2-C4-C5-C6 -180°; C4-C5-C6-F7 -59° | 1.4
3: C1-C2-C4-C5 -149°; C2-C4-C5-C6 84°; C4-C5-C6-F7 -51° | 5.0
4: C1-C2-C4-C5 -142°; C2-C4-C5-C6 83°; C4-C5-C6-F7 -174° | 9.4
5: C1-C2-C4-C5 -90°; C2-C4-C5-C6 -179°; C4-C5-C6-F7 -180° | 9.7